Distorted molecules, calculated forces (eV/Å, ±0.009) and positions (Å). Atoms in the order of the SMILES, hydrogens last

# CC(C)[C@H]1C=CCOO1

Energy above the relaxed shape: 2.04 eV

atom Fx Fy Fz x y z
C1 1.06 -2.42 3.00 -1.27 -0.96 -1.57
C2 -0.46 3.95 -1.15 0.05 -0.81 -0.86
C3 3.10 3.31 6.36 1.17 -0.94 -1.90
C4 0.91 -4.88 4.17 0.05 0.75 -0.27
C5 2.57 -0.63 -4.75 -1.01 0.96 0.83
C6 1.43 0.22 5.26 -0.72 1.02 2.05
C7 -3.28 -0.39 2.67 0.75 0.81 2.52
O8 1.16 -0.50 -2.07 1.43 0.13 1.58
O9 0.47 0.50 -0.61 1.32 0.97 0.37
H10 0.03 -1.40 -1.17 -1.31 -1.90 -2.04
H11 -0.97 0.24 1.00 -2.09 -1.00 -0.90
H12 -0.61 3.07 -2.98 -1.41 -0.22 -2.21
H13 0.18 -0.80 1.16 0.17 -1.47 -0.06
H14 0.13 -5.11 -2.35 1.14 -1.85 -2.24
H15 -2.59 -0.74 -1.14 2.25 -0.74 -1.37
H16 -0.49 2.23 -2.62 1.12 -0.22 -2.60
H17 -0.13 1.86 -1.97 0.03 1.42 -1.05
H18 -3.67 0.37 -0.92 -1.93 1.01 0.43
H19 0.63 -0.16 -0.48 -1.49 1.20 2.82
H20 -0.12 0.91 -1.18 0.76 0.10 3.42
H21 0.67 0.37 -0.26 1.15 1.75 2.87

# C=CC/C=C(\CCl)C1CC1

Energy above the relaxed shape: 0.26 eV

atom Fx Fy Fz x y z
C1 2.12 -0.19 0.04 2.19 1.46 -0.94
C2 -0.36 -0.13 -0.33 1.23 1.81 -1.77
C3 -0.13 1.94 0.55 -0.22 1.47 -1.58
C4 0.26 1.14 0.00 -0.57 0.85 -0.28
C5 -0.53 -2.28 0.21 -0.65 -0.43 -0.05
C6 -0.68 0.62 0.16 -0.41 -1.46 -1.14
Cl7 0.53 0.21 0.19 -2.01 -2.16 -1.72
C8 1.25 1.49 -0.28 -1.03 -1.04 1.27
C9 0.54 -0.12 -0.65 -0.73 -0.31 2.55
C10 -0.95 -1.97 0.38 0.07 -1.51 2.19
H11 -1.40 -0.08 0.23 3.28 1.68 -1.15
H12 -0.06 -0.09 0.36 1.99 0.86 -0.08
H13 -0.07 0.19 -0.24 1.49 2.37 -2.66
H14 0.14 -0.45 0.17 -0.76 2.43 -1.68
H15 -0.28 -0.87 -1.04 -0.58 0.91 -2.39
H16 -0.03 0.23 0.03 -0.74 1.51 0.57
H17 -0.03 -0.30 0.29 0.07 -1.03 -2.03
H18 0.23 -0.30 -0.20 0.13 -2.29 -0.72
H19 -0.87 -0.74 -0.12 -1.93 -1.59 1.29
H20 -0.06 0.43 -0.02 -0.19 0.62 2.50
H21 -0.40 -0.01 0.61 -1.45 -0.39 3.33
H22 0.42 0.30 -0.02 1.07 -1.42 1.83
H23 0.33 0.96 -0.32 -0.14 -2.47 2.71